# Reaction enthalpies from bond strengths (computed, isolated molecules, 298.15 K, bond dissociation enthalpies in kcal/mol, ±0.5 kcal/mol)

CSc1cnccc1S + Cl → CSc1cnc(Cl)cc1S + [H][H]: ΔH 13.7 kcal/mol
  broken: C-H in CSc1cnccc1S 107.7, Cl-H in Cl 103.0
  formed: C-Cl in CSc1cnc(Cl)cc1S 92.9, H-H in [H][H] 104.1

C=C(C)C=CCC(C)C + N → C=C(C)N + C=CCC(C)C: ΔH 9.0 kcal/mol
  broken: C-C in C=C(C)C=CCC(C)C 113.9, N-H in N 107.2
  formed: C-N in C=C(C)N 101.0, C-H in C=CCC(C)C 111.1